Bond strengths (calculated, isolated molecules, 298.15 K, machine-learned potential, ±0.5 kcal/mol)

O=S(=O)(OCCl)c1ccccc1

bond,radicals formed,bond dissociation enthalpy (kcal/mol)
O-S,O=[S](=O)c1ccccc1 + [O]CCl,76.3
C-O,[O]S(=O)(=O)c1ccccc1 + [CH2]Cl,85.1
C-Cl,[CH2]OS(=O)(=O)c1ccccc1 + chlorine atom ([Cl]),83.3
C-S,O=[S](=O)OCCl + phenyl radical ([c]1ccccc1),89.2
C-H,O=S(=O)(O[CH]Cl)c1ccccc1 + hydrogen atom ([H]),98.6
C-H,O=S(=O)(OCCl)c1[c]cccc1 + hydrogen atom ([H]),114.9
C-H,O=S(=O)(OCCl)c1c[c]ccc1 + hydrogen atom ([H]),113.5
C-H,O=S(=O)(OCCl)c1cc[c]cc1 + hydrogen atom ([H]),113.1

O=S(=O)(OCO)c1ccccc1

bond,radicals formed,bond dissociation enthalpy (kcal/mol)
O-S,O=[S](=O)c1ccccc1 + [O]CO,79.0
C-O,[O]S(=O)(=O)c1ccccc1 + [CH2]O,92.1
C-O,[CH2]OS(=O)(=O)c1ccccc1 + hydroxyl radical ([OH]),101.6
C-S,O=[S](=O)OCO + phenyl radical ([c]1ccccc1),88.9
C-H,O=S(=O)(O[CH]O)c1ccccc1 + hydrogen atom ([H]),97.4
O-H,[O]COS(=O)(=O)c1ccccc1 + hydrogen atom ([H]),107.0
C-H,O=S(=O)(OCO)c1[c]cccc1 + hydrogen atom ([H]),115.0
C-H,O=S(=O)(OCO)c1c[c]ccc1 + hydrogen atom ([H]),113.5
C-H,O=S(=O)(OCO)c1cc[c]cc1 + hydrogen atom ([H]),113.2

O=S(=O)(OCOc1ccccc1)c1ccccc1

bond,radicals formed,bond dissociation enthalpy (kcal/mol)
O-S,O=[S](=O)c1ccccc1 + [O]COc1ccccc1,80.3
C-O,[O]S(=O)(=O)c1ccccc1 + [CH2]Oc1ccccc1,92.0
C-O,[CH2]OS(=O)(=O)c1ccccc1 + phenoxy radical ([O]c1ccccc1),73.1
C-O,[O]COS(=O)(=O)c1ccccc1 + phenyl radical ([c]1ccccc1),102.2
C-S,O=[S](=O)OCOc1ccccc1 + phenyl radical ([c]1ccccc1),90.8
C-H,O=S(=O)(O[CH]Oc1ccccc1)c1ccccc1 + hydrogen atom ([H]),99.5
C-H,O=S(=O)(OCOc1[c]cccc1)c1ccccc1 + hydrogen atom ([H]),113.1
C-H,O=S(=O)(OCOc1c[c]ccc1)c1ccccc1 + hydrogen atom ([H]),112.8
C-H,O=S(=O)(OCOc1cc[c]cc1)c1ccccc1 + hydrogen atom ([H]),113.7
C-H,O=S(=O)(OCOc1ccccc1)c1[c]cccc1 + hydrogen atom ([H]),114.8
C-H,O=S(=O)(OCOc1ccccc1)c1c[c]ccc1 + hydrogen atom ([H]),113.5
C-H,O=S(=O)(OCOc1ccccc1)c1cc[c]cc1 + hydrogen atom ([H]),113.1